## Conformers (computed, gas phase, atoms numbered as in the SMILES, hydrogens last, ±0.4 kJ/mol)

### O=C(O)CCP(=O)(O)O

conformer	shape	energy above the lowest (kJ/mol)
1	O1-C2-O3-H10 -1°; O1-C2-C4-C5 -9°; C2-C4-C5-P6 65°; C4-C5-P6-O7 152°; C5-P6-O8-H15 40°; hydrogen bond O8-H···O1 1.80 Å	0.00
2	O1-C2-O3-H10 0°; O1-C2-C4-C5 -2°; C2-C4-C5-P6 176°; C4-C5-P6-O7 -57°; C5-P6-O8-H15 -155°	7.64
3	O1-C2-O3-H10 2°; O1-C2-C4-C5 -85°; C2-C4-C5-P6 54°; C4-C5-P6-O7 152°; C5-P6-O8-H15 -157°; hydrogen bond O9-H···O1 1.88 Å	9.49
4	O1-C2-O3-H10 -179°; O1-C2-C4-C5 121°; C2-C4-C5-P6 89°; C4-C5-P6-O7 -47°; C5-P6-O8-H15 -160°; hydrogen bond O3-H···O7 1.75 Å	11.75
5	O1-C2-O3-H10 -178°; O1-C2-C4-C5 -4°; C2-C4-C5-P6 67°; C4-C5-P6-O7 36°; C5-P6-O8-H15 -120°; hydrogen bond O9-H···O1 1.87 Å	14.23

### CC(=O)Nc1ccccc1

conformer	shape	energy above the lowest (kJ/mol)
1	C1-C2-N4-C5 178°; C2-N4-C5-C6 1°	0.00
2	C1-C2-N4-C5 0°; C2-N4-C5-C6 0°	15.02

### CCc1cccc(O[C@@H](C)CCc2ccccn2)c1

conformer	shape	energy above the lowest (kJ/mol)
1	C1-C2-C3-C4 -101°; C6-C7-O8-C9 170°; C7-O8-C9-C10 91°; O8-C9-C11-C12 57°; C9-C11-C12-C13 53°	0.00
2	C1-C2-C3-C4 99°; C6-C7-O8-C9 -178°; C7-O8-C9-C10 159°; O8-C9-C11-C12 175°; C9-C11-C12-C13 -57°	3.51
3	C1-C2-C3-C4 176°; C6-C7-O8-C9 2°; C7-O8-C9-C10 81°; O8-C9-C11-C12 56°; C9-C11-C12-C13 56°	4.64
4	C1-C2-C3-C4 100°; C6-C7-O8-C9 168°; C7-O8-C9-C10 138°; O8-C9-C11-C12 60°; C9-C11-C12-C13 64°	6.47
5	C1-C2-C3-C4 95°; C6-C7-O8-C9 -6°; C7-O8-C9-C10 163°; O8-C9-C11-C12 -67°; C9-C11-C12-C13 63°	9.00